**Calculated binding of pairs of molecules (isolated molecules, best geometry found, against the relaxed molecules far apart, ±0.1 kcal/mol)**

pair: energy gained on contact (kcal/mol), closest contact
CC(=O)/C=C/O with ethane (CC): 2.2, H···H 2.68 Å
CC(C)CF with trimethylamine (CN(C)C): 4.1, H···H 2.41 Å
CC(C)[C@@H](C)Cl with phenol (Oc1ccccc1): 6.5, Cl···H 2.40 Å
CC(=O)OC=O with formamide (NC=O): 8.3, O···H 2.07 Å